Computed conformers (isolated molecules, atoms numbered as in the SMILES, hydrogens last, ±0.4 kJ/mol)

C[P@@](CS(=O)(=O)C1CCCC1)c1ccc[nH]1:

conformer,shape,relative energy (kJ/mol)
1,C1-P2-C3-S4 26°; P2-C3-S4-O5 54°; C3-S4-C7-C8 172°; C1-P2-C12-C13 124°; hydrogen bond N16-H···O5 1.92 Å,0.0
2,C1-P2-C3-S4 26°; P2-C3-S4-O5 -74°; C3-S4-C7-C8 -173°; C1-P2-C12-C13 124°; hydrogen bond N16-H···O6 1.92 Å,1.3
3,C1-P2-C3-S4 -167°; P2-C3-S4-O5 -49°; C3-S4-C7-C8 70°; C1-P2-C12-C13 23°; hydrogen bond N16-H···O5 1.97 Å,4.0
4,C1-P2-C3-S4 26°; P2-C3-S4-O5 55°; C3-S4-C7-C8 65°; C1-P2-C12-C13 123°; hydrogen bond N16-H···O5 1.91 Å,4.5
5,C1-P2-C3-S4 -167°; P2-C3-S4-O5 85°; C3-S4-C7-C8 59°; C1-P2-C12-C13 13°; hydrogen bond N16-H···O6 2.01 Å,12.8

C[Si](C)(C)CSc1nnc(C(F)(F)F)[nH]1:

conformer,shape,relative energy (kJ/mol)
1,C1-Si2-C5-S6 173°; Si2-C5-S6-C7 -86°; C5-S6-C7-N8 -10°; N9-C10-C11-F12 -147°,0.0
2,C1-Si2-C5-S6 60°; Si2-C5-S6-C7 -180°; C5-S6-C7-N8 1°; N9-C10-C11-F12 101°,0.7
3,C1-Si2-C5-S6 53°; Si2-C5-S6-C7 170°; C5-S6-C7-N8 -2°; N9-C10-C11-F12 136°,0.9

CC(C)CC(=O)NCC(C)(C)C:

conformer,shape,relative energy (kJ/mol)
1,C1-C2-C4-C5 -172°; C2-C4-C5-O6 38°; C4-C5-N7-C8 -177°; C5-N7-C8-C9 -104°; N7-C8-C9-C10 178°,0.0
2,C1-C2-C4-C5 63°; C2-C4-C5-O6 50°; C4-C5-N7-C8 -180°; C5-N7-C8-C9 101°; N7-C8-C9-C10 -60°,0.7
3,C1-C2-C4-C5 -61°; C2-C4-C5-O6 93°; C4-C5-N7-C8 177°; C5-N7-C8-C9 -102°; N7-C8-C9-C10 59°,3.2
4,C1-C2-C4-C5 -58°; C2-C4-C5-O6 102°; C4-C5-N7-C8 177°; C5-N7-C8-C9 103°; N7-C8-C9-C10 -61°,4.9